**Tautomeric equilibria, computed (isolated molecules, 298.15 K, ±0.2 to 0.7 kcal/mol)**

tautomer A,tautomer B,ΔH (A to B) (kcal/mol),ΔG (A to B) (kcal/mol)
CC(O)=CCOC(=S)CC(F)F,CC(=O)CCOC(=S)CC(F)F,-10.2,-10.5
C=C(O)CCOC(S)=CC(F)F,CC(=O)CCOC(=S)CC(F)F,-25.9,-25.9
C=C(O)CCOC(=S)CC(F)F,CC(=O)CCOC(=S)CC(F)F,-12.2,-12.2
CC(=O)CCOC(S)=CC(F)F,CC(=O)CCOC(=S)CC(F)F,-14.3,-13.7
OC=CCCl,O=CCCCl,-8.0,-8.3
COC1C=C(O)N(CO)CC1,COC1CCN(CO)C(=O)C1,-23.0,-22.9
NC1(CN=O)CC(C(=O)c2nccnn2)CN1,NC1(C=NO)CC(C(=O)c2nccnn2)CN1,-15.2,-14.9
NC1(CN=O)CC(=C(O)c2nccnn2)CN1,NC1(C=NO)CC(C(=O)c2nccnn2)CN1,-14.9,-14.9
NC1(C=NO)CC(=C(O)c2nccnn2)CN1,NC1(C=NO)CC(C(=O)c2nccnn2)CN1,-0.2,-0.4
COC(O)=C(N)Br,COC(=O)C(N)Br,-27.2,-27.1
COC(O)C(=N)Br,COC(=O)C(N)Br,-21.5,-21.5
N=C(C(=O)NC[N+](=O)[O-])C(O)O,NC(C(=O)O)C(=O)NC[N+](=O)[O-],-23.0,-22.3
NC(C(O)=NC=[N+]([O-])O)=C(O)O,NC(C(=O)O)C(=O)NC[N+](=O)[O-],-26.5,-27.1
NC(C(=O)O)C(=O)NC=[N+]([O-])O,NC(C(=O)O)C(=O)NC[N+](=O)[O-],-13.5,-13.3
NC(C(=O)O)C(O)=NC[N+](=O)[O-],NC(C(=O)O)C(=O)NC[N+](=O)[O-],-13.1,-13.1
COC(O)=CCCCCN,COC(=O)CCCCCN,-25.9,-26.5
CCC1C=CC(C(C)(C)C)=CC1=S,CCc1ccc(C(C)(C)C)cc1S,-23.1,-23.4
CC#CC(=N)O,CC#CC(N)=O,-11.0,-12.2
COC1=CC=CC(=S)C1,COc1cccc(S)c1,-20.8,-21.0
CCN=C(O)Nc1ccc(N)cc1,CCNC(=O)Nc1ccc(N)cc1,-18.4,-18.6
CCNC(O)=Nc1ccc(N)cc1,CCNC(=O)Nc1ccc(N)cc1,-12.9,-13.2
CC(O)=NCOC(O)=NCC(=N)O,CC(=O)NCOC(=O)NCC(N)=O,-42.7,-44.1
CC(O)=NCOC(=O)NCC(N)=O,CC(=O)NCOC(=O)NCC(N)=O,-12.8,-13.0
C=C(O)NCOC(=O)NCC(N)=O,CC(=O)NCOC(=O)NCC(N)=O,-21.0,-21.7
CC(=O)NCOC(=O)NCC(=N)O,CC(=O)NCOC(=O)NCC(N)=O,-9.2,-8.9